Reaction energies, calculated (gas phase, 298.15 K, ±0.02 to 0.05 eV)

reaction                                                                                             reaction enthalpy (eV)  ΔG (eV)
N#Cc1nc(C(F)(F)F)c[nH]1 + ClCl ⇌ N#Cc1nc(C(F)(F)F)c(Cl)[nH]1 + Cl                                    -0.985                  -0.959
N#Cc1nc(C(F)(F)F)c[nH]1 + C ⇌ C#N + Cc1nc(C(F)(F)F)c[nH]1                                            0.025                   -0.022
N#Cc1nc(C(F)(F)F)c[nH]1 + O[N+](=O)[O-] ⇌ N#Cc1nc(C(F)(F)F)c([N+](=O)[O-])[nH]1 + O                  -0.813                  -0.742
N#Cc1nc(C(F)(F)F)c[nH]1 + O ⇌ NC(=O)c1nc(C(F)(F)F)c[nH]1                                             -1.259                  -0.764
N#Cc1nc(C(F)(F)F)c[nH]1 + C ⇌ Cc1c[nH]c(C#N)n1 + FC(F)F                                              0.059                   -0.026
COC(=O)c1ccc(N)[nH]1 + ClCl ⇌ Nc1ccc(C(=O)OCCl)[nH]1 + Cl                                            -1.248                  -1.214
COC(=O)c1ccc(N)[nH]1 + ClCl ⇌ COC(=O)c1cc(Cl)c(N)[nH]1 + Cl                                          -1.216                  -1.197
COC(=O)c1ccc(N)[nH]1 + ClCl ⇌ COC(=O)c1[nH]c(N)cc1Cl + Cl                                            -1.128                  -1.107
COC(=O)c1ccc(N)[nH]1 + O ⇌ CO + Nc1ccc(C(=O)O)[nH]1                                                  0.197                   0.150
COC(=O)c1ccc(N)[nH]1 + O[N+](=O)[O-] ⇌ COC(=O)c1[nH]c(N)cc1[N+](=O)[O-] + O                          -1.044                  -0.984
COC(=O)c1ccc(N)[nH]1 + O[N+](=O)[O-] ⇌ COC(=O)c1cc([N+](=O)[O-])c(N)[nH]1 + O                        -1.525                  -1.439
COC(=O)c1ccc(N)[nH]1 + C ⇌ COC=O + Cc1ccc(N)[nH]1                                                    0.598                   0.471
N#CC(=O)CCC=O + C#N ⇌ N#CC(=O)CCC(O)C#N                                                              -0.528                  -0.049
N#CC(=O)CCC=O + CN ⇌ CN=C(C#N)CCC=O + O                                                              -0.338                  -0.284
N#CC(=O)CCC=O + [H][H] ⇌ N#CC(=O)CCCO                                                                -0.736                  -0.371
N#CC(=O)CCC=O + C#N ⇌ N#CC(O)(C#N)CCC=O                                                              -0.396                  0.127
N#CC(=O)CCC=O + NO ⇌ N#CC(=O)CCC=NO + O                                                              -0.545                  -0.471
N#CC(=O)CCC=O + ClCl ⇌ N#CC(=O)C(Cl)CC=O + Cl                                                        -1.065                  -1.037
N#CC(=O)CCC=O + [H][H] ⇌ N#CC(O)CCC=O                                                                -0.879                  -0.462
N#CC(=O)CCC=O + O ⇌ N#CC(O)(O)CCC=O                                                                  -0.370                  0.169
CC(=O)NC(N)C(=O)NCCl + C ⇌ CC + NC(NC=O)C(=O)NCCl                                                    0.404                   0.393
CC(=O)NC(N)C(=O)NCCl + ClCl ⇌ CC(=O)NC(N)C(=O)NC(Cl)Cl + Cl                                          -1.078                  -1.041
CC(=O)NC(N)C(=O)NCCl + ClCl ⇌ CC(=O)NC(N)(Cl)C(=O)NCCl + Cl                                          -1.124                  -1.093
CC(=O)NC(N)C(=O)NCCl + O ⇌ CC(=O)O + NC(N)C(=O)NCCl                                                  0.303                   0.226
CC(=O)NC(N)C(=O)NCCl + O ⇌ CC(=O)NC(N)C(=O)O + NCCl                                                  0.217                   0.175
CC(=O)NC(N)C(=O)NCCl + O ⇌ CC(=O)NC(N)C(=O)NCO + Cl                                                  0.054                   0.082
CC(=O)NC(N)C(=O)NCCl + C ⇌ CC(=O)NC(C)N + O=CNCCl                                                    0.597                   0.451
CC(=O)Nc1ccoc1 + ClCl ⇌ CC(=O)Nc1coc(Cl)c1 + Cl                                                      -1.149                  -1.131
CC(=O)Nc1ccoc1 + ClCl ⇌ CC(=O)Nc1cocc1Cl + Cl                                                        -1.184                  -1.163
CC(=O)Nc1ccoc1 + O ⇌ CC(=O)O + Nc1ccoc1                                                              0.196                   0.134
CC(=O)Nc1ccoc1 + ClCl ⇌ O=C(CCl)Nc1ccoc1 + Cl                                                        -1.169                  -1.122
CC(=O)Nc1ccoc1 + O[N+](=O)[O-] ⇌ CC(=O)Nc1coc([N+](=O)[O-])c1 + O                                    -1.103                  -1.046
CC(=O)Nc1ccoc1 + C ⇌ CC + O=CNc1ccoc1                                                                0.382                   0.377
CC(=O)Nc1ccoc1 + O[N+](=O)[O-] ⇌ CC(=O)Nc1ccoc1[N+](=O)[O-] + O                                      -1.306                  -1.230
COC(=O)CC(=O)Nc1cccc(OC(C)=O)c1 + ClCl ⇌ COC(=O)C(Cl)C(=O)Nc1cccc(OC(C)=O)c1 + Cl                    -0.945                  -0.912
COC(=O)CC(=O)Nc1cccc(OC(C)=O)c1 + O ⇌ CC(=O)Oc1cccc(NC(=O)CC(=O)O)c1 + CO                            0.236                   0.172
COC(=O)CC(=O)Nc1cccc(OC(C)=O)c1 + O[N+](=O)[O-] ⇌ COC(=O)CC(=O)Nc1cccc(OC(C)=O)c1[N+](=O)[O-] + O    -1.043                  -0.942
COC(=O)CC(=O)Nc1cccc(OC(C)=O)c1 + O ⇌ CC(=O)Oc1cccc(N)c1 + COC(=O)CC(=O)O                            0.216                   0.118
COC(=O)CC(=O)Nc1cccc(OC(C)=O)c1 + ClCl ⇌ COC(=O)CC(=O)Nc1cccc(OC(=O)CCl)c1 + Cl                      -0.995                  -0.949
COC(=O)CC(=O)Nc1cccc(OC(C)=O)c1 + O[N+](=O)[O-] ⇌ COC(=O)CC(=O)Nc1ccc([N+](=O)[O-])c(OC(C)=O)c1 + O  -1.198                  -1.102
COC(=O)CC(=O)Nc1cccc(OC(C)=O)c1 + ClCl ⇌ COC(=O)CC(=O)Nc1cc(OC(C)=O)ccc1Cl + Cl                      -1.258                  -1.222
COC(=O)CC(=O)Nc1cccc(OC(C)=O)c1 + C ⇌ CC(=O)Oc1cccc(NC=O)c1 + CCC(=O)OC                              0.392                   0.253
COC(=O)C1CCCC(N(C)C)C1 + ClCl ⇌ COC(=O)C1(Cl)CCCC(N(C)C)C1 + Cl                                      -1.256                  -1.222
COC(=O)C1CCCC(N(C)C)C1 + O ⇌ CN(C)C1CCCC(C(=O)O)C1 + CO                                              0.208                   0.155
COC(=O)C1CCCC(N(C)C)C1 + ClCl ⇌ COC(=O)C1CCCC(N(C)C)C1Cl + Cl                                        -1.298                  -1.270
COC(=O)C1CCCC(N(C)C)C1 + C ⇌ CC1CCCC(N(C)C)C1 + COC=O                                                0.397                   0.302